Conformers (computed, isolated molecules, atoms numbered as in the SMILES, hydrogens last, from a machine-learned potential, ±0.4 kJ/mol)

CO[C@H]1COCS[C@@H]1CCc1nncnc1F

conformer: shape, relative energy (kJ/mol)
- 1: C1-O2-C3-C4 89°; S7-C8-C9-C10 65°; C8-C9-C10-C11 177°; C9-C10-C11-N12 -101°; O2 on C3 equatorial; C9 on C8 equatorial, 0.00
- 2: C1-O2-C3-C4 89°; S7-C8-C9-C10 -178°; C8-C9-C10-C11 -51°; C9-C10-C11-N12 -38°; O2 on C3 equatorial; C9 on C8 equatorial, 0.01
- 3: C1-O2-C3-C4 85°; S7-C8-C9-C10 -72°; C8-C9-C10-C11 69°; C9-C10-C11-N12 65°; O2 on C3 equatorial; C9 on C8 equatorial, 1.28
- 4: C1-O2-C3-C4 88°; S7-C8-C9-C10 -66°; C8-C9-C10-C11 -180°; C9-C10-C11-N12 100°; O2 on C3 equatorial; C9 on C8 equatorial, 1.30
- 5: C1-O2-C3-C4 77°; S7-C8-C9-C10 173°; C8-C9-C10-C11 90°; C9-C10-C11-N12 21°; O2 on C3 equatorial; C9 on C8 equatorial, 1.35

O=CC[C@H](CO)c1ccc(C(F)(F)F)cc1

- 1: O1-C2-C3-C4 0°; C2-C3-C4-C5 -85°; C3-C4-C5-O6 47°; C4-C5-O6-H23 48°; C3-C4-C7-C8 -130°; hydrogen bond O6-H···O1 2.21 Å, 0.00
- 2: O1-C2-C3-C4 11°; C2-C3-C4-C5 -159°; C3-C4-C5-O6 -51°; C4-C5-O6-H23 -177°; C3-C4-C7-C8 -108°, 4.56
- 3: O1-C2-C3-C4 -126°; C2-C3-C4-C5 -178°; C3-C4-C5-O6 175°; C4-C5-O6-H23 63°; C3-C4-C7-C8 -130°, 6.35
- 4: O1-C2-C3-C4 -131°; C2-C3-C4-C5 -176°; C3-C4-C5-O6 60°; C4-C5-O6-H23 -180°; C3-C4-C7-C8 50°, 7.33

COc1cccc(C(=O)CO)c1

- 1: C1-O2-C3-C4 180°; C6-C7-C8-O9 -180°; C7-C8-C10-O11 -179°; C8-C10-O11-H21 -1°; hydrogen bond O11-H···O9 1.98 Å, 0.00
- 2: C1-O2-C3-C4 1°; C6-C7-C8-O9 0°; C7-C8-C10-O11 -180°; C8-C10-O11-H21 0°; hydrogen bond O11-H···O9 1.98 Å, 3.41
- 3: C1-O2-C3-C4 -180°; C6-C7-C8-O9 1°; C7-C8-C10-O11 180°; C8-C10-O11-H21 0°; hydrogen bond O11-H···O9 1.98 Å, 3.57
- 4: C1-O2-C3-C4 0°; C6-C7-C8-O9 180°; C7-C8-C10-O11 -179°; C8-C10-O11-H21 -1°; hydrogen bond O11-H···O9 1.98 Å, 3.87
- 5: C1-O2-C3-C4 179°; C6-C7-C8-O9 -179°; C7-C8-C10-O11 61°; C8-C10-O11-H21 68°, 20.28